Bond dissociation enthalpies of OC=C(CO)C1CC1 (calculated, gas phase, 298.15 K, from a machine-learned potential, ±1.9 kJ/mol)

bond: radicals formed | bond dissociation enthalpy (kJ/mol)
C-O: [CH2]C(=CO)C1CC1 + hydroxyl radical, [OH] | 335
O-H: [O]C=C(CO)C1CC1 + hydrogen atom, [H] | 337
C-H: O[CH]C(=CO)C1CC1 + hydrogen atom, [H] | 343
C-H: OC=C(CO)[C]1CC1 + hydrogen atom, [H] | 395
C-C: OC=[C]C1CC1 + [CH2]O | 406
O-H: [O]CC(=CO)C1CC1 + hydrogen atom, [H] | 434
C-H: OC=C(CO)C1[CH]C1 + hydrogen atom, [H] | 455
C-H: O[C]=C(CO)C1CC1 + hydrogen atom, [H] | 465
C-O: hydroxyl radical, [OH] + [CH]=C(CO)C1CC1 | 466
C-C: OC=[C]CO + [CH]1CC1 | 469